Bond lengths and angles of Nc1ccc(/C=C/C=N\F)cc1 (calculated, isolated molecules, atoms numbered as in the SMILES, hydrogens last)

| bond | length (Å) |
| --- | --- |
| N1-C2 | 1.389 |
| C2:C3 | 1.396 |
| C3:C4 | 1.386 |
| C4:C5 | 1.398 |
| C5-C6 | 1.455 |
| C6=C7 | 1.347 |
| C7-C8 | 1.444 |
| C8=N9 | 1.282 |
| N9-F10 | 1.416 |
| C5:C11 | 1.401 |
| C11:C12 | 1.382 |
| C12:C2 | 1.401 |

| angle | value (degrees) |
| --- | --- |
| N1-C2-C3 | 120.8 |
| N1-C2-C12 | 120.5 |
| C3-C2-C12 | 118.6 |
| C2-C3-C4 | 120.2 |
| C3-C4-C5 | 121.6 |
| C4-C5-C6 | 119.2 |
| C4-C5-C11 | 117.6 |
| C6-C5-C11 | 123.1 |
| C5-C6-C7 | 127.0 |
| C6-C7-C8 | 120.1 |
| C7-C8-N9 | 128.8 |
| C8-N9-F10 | 109.1 |
| C5-C11-C12 | 121.2 |
| C11-C12-C2 | 120.7 |